Electron affinities of radicals, computed (gas phase, 298.15 K, machine-learned potential, ±0.5 kcal/mol):

| radical | anion | electron affinity (kcal/mol) |
| --- | --- | --- |
| N#CCC1CCCC1C[NH] | N#CCC1CCCC1C[NH-] | 30.6 |
| N#C[CH]C1CCCC1CN | N#C[CH-]C1CCCC1CN | 35.5 |